Calculated proton affinities (isolated molecules, 298.15 K, from a machine-learned potential, ±0.02 eV):

CCCC(=O)C(C)=O

{"ion_formed": "CCCC(=[OH+])C(C)=O", "atom": "O", "proton_affinity_ev": 8.329}
{"ion_formed": "CCCC(=O)C(C)=[OH+]", "atom": "O", "proton_affinity_ev": 8.303}

COc1cnc(C(C)(C)C)cn1

{"ion_formed": "COc1c[nH+]c(C(C)(C)C)cn1", "atom": "N", "proton_affinity_ev": 9.611}
{"ion_formed": "COc1cnc(C(C)(C)C)c[nH+]1", "atom": "N", "proton_affinity_ev": 9.429}
{"ion_formed": "C[OH+]c1cnc(C(C)(C)C)cn1", "atom": "O", "proton_affinity_ev": 7.928}